Electron affinities of radicals, calculated (gas phase, 298.15 K, ±3 kJ/mol)

radical: anion, electron affinity (kJ/mol)
[CH2]C(=O)Nc1cc(OC(C)=O)cc([N+](=O)[O-])c1: [CH2-]C(=O)Nc1cc(OC(C)=O)cc([N+](=O)[O-])c1, 234.6
[CH2]C(=O)Oc1cc(NC(C)=O)cc([N+](=O)[O-])c1: [CH2-]C(=O)Oc1cc(NC(C)=O)cc([N+](=O)[O-])c1, 260.6
CC(=O)[N]c1cc(OC(C)=O)cc([N+](=O)[O-])c1: CC(=O)[N-]c1cc(OC(C)=O)cc([N+](=O)[O-])c1, 330.3